## Calculated bonds broken and formed (gas phase, 298.15 K, bond dissociation enthalpies in kcal/mol, ±0.5 kcal/mol)

N#CN1CCC(C(F)(F)F)CC1 + [H][H] (hydrogen) → FC(F)F (fluoroform) + N#CN1CCCCC1
Broken: C-C in N#CN1CCC(C(F)(F)F)CC1 99.8, H-H in [H][H] (hydrogen) 104.1
Formed: C-H in FC(F)F (fluoroform) 106.6, C-H in N#CN1CCCCC1 99.4
ΔH = 203.9 - 206.0 = -2.1 kcal/mol